Conformers, calculated (isolated molecules, atoms numbered as in the SMILES, hydrogens last, machine-learned potential, ±0.1 kcal/mol)

C[Si](C)(C)CC(=O)CC=O

conformer: shape, ΔE (kcal/mol)
1: C1-Si2-C5-C6 170°; Si2-C5-C6-O7 -95°; C5-C6-C8-C9 -126°; C6-C8-C9-O10 128°, 0.00
2: C1-Si2-C5-C6 64°; Si2-C5-C6-O7 -83°; C5-C6-C8-C9 81°; C6-C8-C9-O10 -98°, 0.43
3: C1-Si2-C5-C6 56°; Si2-C5-C6-O7 86°; C5-C6-C8-C9 -89°; C6-C8-C9-O10 109°, 0.46
4: C1-Si2-C5-C6 -67°; Si2-C5-C6-O7 79°; C5-C6-C8-C9 169°; C6-C8-C9-O10 130°, 0.75

CN(/C=C/[Si](C)(C)C)CCCO

1: C1-N2-C3-C4 10°; C3-C4-Si5-C6 -118°; C1-N2-C9-C10 -73°; N2-C9-C10-C11 -60°; C9-C10-C11-O12 70°, 0.00
2: C1-N2-C3-C4 5°; C3-C4-Si5-C6 115°; C1-N2-C9-C10 63°; N2-C9-C10-C11 57°; C9-C10-C11-O12 60°, 0.10
3: C1-N2-C3-C4 8°; C3-C4-Si5-C6 -113°; C1-N2-C9-C10 71°; N2-C9-C10-C11 -180°; C9-C10-C11-O12 64°, 1.37
4: C1-N2-C3-C4 -164°; C3-C4-Si5-C6 119°; C1-N2-C9-C10 -119°; N2-C9-C10-C11 58°; C9-C10-C11-O12 58°, 1.37
5: C1-N2-C3-C4 -171°; C3-C4-Si5-C6 -2°; C1-N2-C9-C10 73°; N2-C9-C10-C11 66°; C9-C10-C11-O12 68°, 1.86

CN(/C=C\[Si](C)(C)C)CCCO

1: C1-N2-C3-C4 2°; C3-C4-Si5-C6 -52°; C1-N2-C9-C10 64°; N2-C9-C10-C11 58°; C9-C10-C11-O12 -79°, 0.00
2: C1-N2-C3-C4 178°; C3-C4-Si5-C6 -147°; C1-N2-C9-C10 58°; N2-C9-C10-C11 55°; C9-C10-C11-O12 59°, 0.68
3: C1-N2-C3-C4 112°; C3-C4-Si5-C6 67°; C1-N2-C9-C10 -69°; N2-C9-C10-C11 -59°; C9-C10-C11-O12 67°, 1.44
4: C1-N2-C3-C4 -47°; C3-C4-Si5-C6 97°; C1-N2-C9-C10 69°; N2-C9-C10-C11 61°; C9-C10-C11-O12 -70°, 1.61
5: C1-N2-C3-C4 7°; C3-C4-Si5-C6 -171°; C1-N2-C9-C10 63°; N2-C9-C10-C11 59°; C9-C10-C11-O12 177°, 2.57